# Conformers (computed, gas phase, atoms numbered as in the SMILES, hydrogens last, machine-learned potential, ±0.4 kJ/mol)

## C#C[C@@]1(C(=O)Nc2cccnc2)CCC[C@@]2(OC)CCNC[C@@H]2C1

| conformer | shape | energy above the lowest (kJ/mol) |
| --- | --- | --- |
| 1 | C2-C3-C4-O5 -174°; C3-C4-N6-C7 176°; C4-N6-C7-C8 -1°; C15-C16-O17-C18 55°; C15 on C16 equatorial; O17 on C16 axial; C24 on C23 equatorial | 0.0 |
| 2 | C2-C3-C4-O5 165°; C3-C4-N6-C7 -177°; C4-N6-C7-C8 -176°; C15-C16-O17-C18 54°; C15 on C16 equatorial; O17 on C16 axial; C24 on C23 equatorial | 5.3 |
| 3 | C2-C3-C4-O5 175°; C3-C4-N6-C7 -177°; C4-N6-C7-C8 -176°; C15-C16-O17-C18 64°; C15 on C16 equatorial; O17 on C16 axial; C24 on C23 equatorial | 8.4 |
| 4 | C2-C3-C4-O5 -180°; C3-C4-N6-C7 -180°; C4-N6-C7-C8 0°; C15-C16-O17-C18 -72°; C15 on C16 equatorial; O17 on C16 axial; C24 on C23 equatorial | 14.0 |
| 5 | C2-C3-C4-O5 -12°; C3-C4-N6-C7 177°; C4-N6-C7-C8 7°; C15-C16-O17-C18 66°; C15 on C16 equatorial; O17 on C16 axial; C24 on C23 equatorial | 20.1 |

## C#C[C@@]1(C(=O)Nc2cccnc2)CCC[C@@]2(OC)CCNC[C@H]2C1

| conformer | shape | energy above the lowest (kJ/mol) |
| --- | --- | --- |
| 1 | C2-C3-C4-O5 137°; C3-C4-N6-C7 -177°; C4-N6-C7-C8 8°; C15-C16-O17-C18 -54°; C15 on C16 equatorial; O17 on C16 axial; C24 on C23 axial | 0.0 |
| 2 | C2-C3-C4-O5 155°; C3-C4-N6-C7 -176°; C4-N6-C7-C8 3°; C15-C16-O17-C18 54°; C15 on C16 axial; O17 on C16 equatorial; C24 on C23 equatorial | 0.1 |
| 3 | C2-C3-C4-O5 -167°; C3-C4-N6-C7 175°; C4-N6-C7-C8 4°; C15-C16-O17-C18 -174°; C15 on C16 axial; O17 on C16 equatorial; C24 on C23 equatorial | 1.3 |
| 4 | C2-C3-C4-O5 157°; C3-C4-N6-C7 -176°; C4-N6-C7-C8 -178°; C15-C16-O17-C18 -175°; C15 on C16 axial; O17 on C16 equatorial; C24 on C23 equatorial | 8.3 |
| 5 | C2-C3-C4-O5 -121°; C3-C4-N6-C7 -176°; C4-N6-C7-C8 -16°; C15-C16-O17-C18 74°; C15 on C16 equatorial; O17 on C16 axial; C24 on C23 axial | 9.2 |

## C#C[C@@]1(C(=O)Nc2cccnc2)CCC[C@]2(OC)CCNC[C@@H]2C1

| conformer | shape | energy above the lowest (kJ/mol) |
| --- | --- | --- |
| 1 | C2-C3-C4-O5 176°; C3-C4-N6-C7 -177°; C4-N6-C7-C8 -4°; C15-C16-O17-C18 -73°; C15 on C16 equatorial; O17 on C16 axial; C24 on C23 axial | 0.0 |
| 2 | C2-C3-C4-O5 -180°; C3-C4-N6-C7 -178°; C4-N6-C7-C8 -174°; C15-C16-O17-C18 -73°; C15 on C16 equatorial; O17 on C16 axial; C24 on C23 axial | 5.2 |
| 3 | C2-C3-C4-O5 -179°; C3-C4-N6-C7 178°; C4-N6-C7-C8 7°; C15-C16-O17-C18 62°; C15 on C16 equatorial; O17 on C16 axial; C24 on C23 axial | 12.8 |
| 4 | C2-C3-C4-O5 170°; C3-C4-N6-C7 -177°; C4-N6-C7-C8 -1°; C15-C16-O17-C18 -74°; C15 on C16 equatorial; O17 on C16 axial; C24 on C23 axial | 12.9 |
| 5 | C2-C3-C4-O5 -168°; C3-C4-N6-C7 177°; C4-N6-C7-C8 -2°; C15-C16-O17-C18 -66°; C15 on C16 equatorial; O17 on C16 axial; C24 on C23 axial | 16.5 |

## C#C[C@@]1(C(=O)Nc2cccnc2)CCC[C@]2(OC)CCNC[C@H]2C1

| conformer | shape | energy above the lowest (kJ/mol) |
| --- | --- | --- |
| 1 | C2-C3-C4-O5 -136°; C3-C4-N6-C7 177°; C4-N6-C7-C8 -4°; C15-C16-O17-C18 -65°; C15 on C16 equatorial; O17 on C16 axial; C24 on C23 equatorial | 0.0 |
| 2 | C2-C3-C4-O5 167°; C3-C4-N6-C7 -175°; C4-N6-C7-C8 2°; C15-C16-O17-C18 -58° | 7.9 |
| 3 | C2-C3-C4-O5 -174°; C3-C4-N6-C7 176°; C4-N6-C7-C8 -2°; C15-C16-O17-C18 -59° | 8.2 |
| 4 | C2-C3-C4-O5 172°; C3-C4-N6-C7 -177°; C4-N6-C7-C8 -176°; C15-C16-O17-C18 -60° | 12.0 |
| 5 | C2-C3-C4-O5 -176°; C3-C4-N6-C7 176°; C4-N6-C7-C8 -178°; C15-C16-O17-C18 -59°; C15 on C16 equatorial; O17 on C16 axial; C24 on C23 equatorial | 19.0 |

## C[S@@](=O)/C=N/C(=O)CF

| conformer | shape | energy above the lowest (kJ/mol) |
| --- | --- | --- |
| 1 | C1-S2-C4-N5 60°; C4-N5-C6-O7 76°; N5-C6-C8-F9 27° | 0.0 |
| 2 | C1-S2-C4-N5 70°; C4-N5-C6-O7 43°; N5-C6-C8-F9 178° | 0.6 |
| 3 | C1-S2-C4-N5 62°; C4-N5-C6-O7 43°; N5-C6-C8-F9 178° | 0.6 |
| 4 | C1-S2-C4-N5 75°; C4-N5-C6-O7 46°; N5-C6-C8-F9 178° | 0.6 |
| 5 | C1-S2-C4-N5 45°; C4-N5-C6-O7 -41°; N5-C6-C8-F9 -177° | 1.3 |

15
C[S@@](=O)/C=N/C(=O)CF conformer 1, 0.0 kJ/mol
C -0.8576 1.5454 -2.0373
S -0.8185 -0.2525 -2.1037
O 0.0119 -0.6542 -3.2576
C 0.2463 -0.4301 -0.6530
N -0.1114 0.0049 0.4739
C 0.7341 -0.1218 1.5887
O 1.6997 0.5737 1.7668
C 0.2595 -1.1074 2.6346
F -0.5241 -2.0910 2.0787
H -1.5026 1.8701 -2.8492
H 0.1538 1.9197 -2.1764
H -1.2657 1.8446 -1.0745
H 1.1688 -0.9735 -0.8752
H -0.3247 -0.5694 3.3812
H 1.1305 -1.5584 3.1032

15
C[S@@](=O)/C=N/C(=O)CF conformer 2, 0.6 kJ/mol
C 1.9630 -0.6970 1.7159
S 2.2796 0.3195 0.2624
O 3.3207 -0.3463 -0.5445
C 0.7069 -0.0895 -0.5207
N -0.3836 0.3433 -0.0486
C -1.5647 -0.0651 -0.7410
O -1.7564 -1.1797 -1.1377
C -2.5518 1.0711 -0.8364
F -3.6580 0.6945 -1.5388
H 2.8347 -0.5944 2.3567
H 1.8403 -1.7308 1.4011
H 1.0714 -0.3202 2.2120
H 0.8141 -0.6958 -1.4257
H -2.0772 1.9220 -1.3274
H -2.8390 1.3684 0.1728

15
C[S@@](=O)/C=N/C(=O)CF conformer 3, 0.6 kJ/mol
C -1.4127 1.1769 1.9346
S 0.3847 1.2724 1.9118
O 0.8937 0.7568 3.1976
C 0.5874 -0.0656 0.7194
N 0.1113 0.0266 -0.4490
C 0.3384 -1.0963 -1.3029
O 0.2310 -2.2373 -0.9524
C 0.6603 -0.6471 -2.7062
F 0.9220 -1.7168 -3.5099
H -1.7067 0.1967 2.3024
H -1.7519 1.9570 2.6109
H -1.7774 1.3528 0.9252
H 1.1824 -0.9014 1.0991
H 1.5279 0.0146 -2.6819
H -0.1904 -0.0892 -3.0988

15
C[S@@](=O)/C=N/C(=O)CF conformer 4, 0.6 kJ/mol
C 0.2333 -2.1212 -1.6923
S 1.1552 -0.5868 -1.9043
O 0.8520 -0.0579 -3.2484
C 0.1044 0.3327 -0.7619
N 0.2114 0.1676 0.4868
C -0.6981 0.9117 1.2965
O -1.8729 0.9980 1.0737
C 0.0029 1.5006 2.4952
F -0.8574 2.2548 3.2370
H 0.6995 -2.8493 -2.3508
H -0.8018 -1.9539 -1.9818
H 0.3136 -2.4320 -0.6528
H -0.5765 1.0308 -1.2592
H 0.8367 2.1190 2.1589
H 0.3977 0.6859 3.1034

## O=C(CF)CCC(=O)c1ccncc1

| conformer | shape | energy above the lowest (kJ/mol) |
| --- | --- | --- |
| 1 | O1-C2-C3-F4 -167°; O1-C2-C5-C6 -19°; C2-C5-C6-C7 -67°; C5-C6-C7-O8 -3°; C6-C7-C9-C10 180° | 0.0 |
| 2 | O1-C2-C3-F4 165°; O1-C2-C5-C6 24°; C2-C5-C6-C7 66°; C5-C6-C7-O8 0°; C6-C7-C9-C10 -1° | 0.1 |
| 3 | O1-C2-C3-F4 -179°; O1-C2-C5-C6 2°; C2-C5-C6-C7 -177°; C5-C6-C7-O8 1°; C6-C7-C9-C10 -178° | 4.6 |
| 4 | O1-C2-C3-F4 -6°; O1-C2-C5-C6 -38°; C2-C5-C6-C7 -66°; C5-C6-C7-O8 1°; C6-C7-C9-C10 175° | 5.7 |
| 5 | O1-C2-C3-F4 -1°; O1-C2-C5-C6 0°; C2-C5-C6-C7 180°; C5-C6-C7-O8 0°; C6-C7-C9-C10 0° | 11.8 |